# Conformers (calculated, isolated molecules, atoms numbered as in the SMILES, hydrogens last, ±0.1 kcal/mol)

## C[P@](CN[C@H]1CCC[C@H]2CCCC[C@H]2C1)c1c[nH]nn1

conformer	shape	ΔE (kcal/mol)
1	C1-P2-C3-N4 -39°; P2-C3-N4-C5 178°; C3-N4-C5-C6 60°; C1-P2-C16-C17 -124°; C8 on C9 equatorial; C15 on C14 axial; hydrogen bond N4-H···N20 2.23 Å	0.00
2	C1-P2-C3-N4 -168°; P2-C3-N4-C5 -65°; C3-N4-C5-C6 155°; C1-P2-C16-C17 -132°; C8 on C9 equatorial; C15 on C14 axial	0.49
3	C1-P2-C3-N4 -40°; P2-C3-N4-C5 -176°; C3-N4-C5-C6 -75°; C1-P2-C16-C17 -128°; C8 on C9 equatorial; C15 on C14 axial; hydrogen bond N4-H···N20 2.20 Å	0.75
4	C1-P2-C3-N4 -45°; P2-C3-N4-C5 95°; C3-N4-C5-C6 81°; C1-P2-C16-C17 -140°; C8 on C9 axial; C15 on C14 equatorial; hydrogen bond N4-H···N20 2.25 Å	0.96
5	C1-P2-C3-N4 67°; P2-C3-N4-C5 171°; C3-N4-C5-C6 155°; C1-P2-C16-C17 -137°; C8 on C9 equatorial; C15 on C14 axial	1.38

## C[P@](CN[C@H]1CCC[C@H]2CCCC[C@@H]2C1)c1c[nH]nn1

conformer	shape	ΔE (kcal/mol)
1	C1-P2-C3-N4 -41°; P2-C3-N4-C5 -172°; C3-N4-C5-C6 169°; C1-P2-C16-C17 -128°; C8 on C9 equatorial; C15 on C14 equatorial; hydrogen bond N4-H···N20 2.21 Å	0.00
2	C1-P2-C3-N4 -71°; P2-C3-N4-C5 161°; C3-N4-C5-C6 -69°; C1-P2-C16-C17 -154°; C8 on C9 equatorial; C15 on C14 equatorial	1.28
3	C1-P2-C3-N4 -164°; P2-C3-N4-C5 105°; C3-N4-C5-C6 75°; C1-P2-C16-C17 -150°; C8 on C9 equatorial; C15 on C14 equatorial	1.55
4	C1-P2-C3-N4 167°; P2-C3-N4-C5 59°; C3-N4-C5-C6 75°; C1-P2-C16-C17 -122°	2.28

## C[P@](CNC[C@]12CNCO[C@H]1CCN2)c1cnc(C(=O)O)cn1

conformer	shape	ΔE (kcal/mol)
1	C1-P2-C3-N4 -61°; P2-C3-N4-C5 165°; C3-N4-C5-C6 -172°; N4-C5-C6-C7 53°; C1-P2-C15-C16 -35°; hydrogen bond N8-H···N4 2.26 Å; hydrogen bond O21-H···N17 2.03 Å	0.00
2	C1-P2-C3-N4 -47°; P2-C3-N4-C5 97°; C3-N4-C5-C6 -176°; N4-C5-C6-C7 -59°; C1-P2-C15-C16 -163°; C5 on C6 axial; N14 on C6 equatorial; C12 on C11 axial; hydrogen bond O21-H···N17 2.02 Å	1.25
3	C1-P2-C3-N4 -54°; P2-C3-N4-C5 -166°; C3-N4-C5-C6 159°; N4-C5-C6-C7 49°; C1-P2-C15-C16 172°	2.29
4	C1-P2-C3-N4 67°; P2-C3-N4-C5 176°; C3-N4-C5-C6 -174°; N4-C5-C6-C7 -48°; C1-P2-C15-C16 -139°; C5 on C6 equatorial; N14 on C6 axial; C12 on C11 equatorial; hydrogen bond O21-H···N17 2.02 Å	2.30
5	C1-P2-C3-N4 76°; P2-C3-N4-C5 -179°; C3-N4-C5-C6 165°; N4-C5-C6-C7 180°; C1-P2-C15-C16 -162°; C5 on C6 axial; N14 on C6 equatorial; C12 on C11 axial	2.92

## C[P@](CNC[C@]12CNCO[C@@H]1CCN2)c1cnc(C(=O)O)cn1

conformer	shape	ΔE (kcal/mol)
1	C1-P2-C3-N4 -56°; P2-C3-N4-C5 -169°; C3-N4-C5-C6 166°; N4-C5-C6-C7 62°; C1-P2-C15-C16 -19°; C5 on C6 axial; N14 on C6 equatorial; C12 on C11 equatorial; hydrogen bond N4-H···O10 2.08 Å; hydrogen bond N8-H···N4 2.26 Å	0.00
2	C1-P2-C3-N4 -46°; P2-C3-N4-C5 -94°; C3-N4-C5-C6 -170°; N4-C5-C6-C7 -49°; C1-P2-C15-C16 -9°; C5 on C6 axial; N14 on C6 equatorial; C12 on C11 equatorial	0.57
3	C1-P2-C3-N4 75°; P2-C3-N4-C5 -173°; C3-N4-C5-C6 -176°; N4-C5-C6-C7 -42°; C1-P2-C15-C16 -127°; C5 on C6 axial; N14 on C6 equatorial; C12 on C11 equatorial; hydrogen bond O21-H···N17 2.02 Å	0.80
4	C1-P2-C3-N4 76°; P2-C3-N4-C5 83°; C3-N4-C5-C6 178°; N4-C5-C6-C7 62°; C1-P2-C15-C16 -135°; C5 on C6 axial; N14 on C6 equatorial; C12 on C11 equatorial; hydrogen bond N4-H···O10 2.22 Å; hydrogen bond N8-H···N4 2.23 Å	2.12

## C[P@](CNC[C@@]12CNCO[C@H]1CCN2)c1cnc(C(=O)O)cn1

conformer	shape	ΔE (kcal/mol)
1	C1-P2-C3-N4 -49°; P2-C3-N4-C5 -156°; C3-N4-C5-C6 167°; N4-C5-C6-C7 69°; C1-P2-C15-C16 -21°; C5 on C6 axial; N14 on C6 equatorial; C12 on C11 equatorial; hydrogen bond O21-H···N17 2.03 Å	0.00
2	C1-P2-C3-N4 -63°; P2-C3-N4-C5 73°; C3-N4-C5-C6 177°; N4-C5-C6-C7 69°; C1-P2-C15-C16 -148°; C5 on C6 axial; N14 on C6 equatorial; C12 on C11 equatorial; hydrogen bond O21-H···N17 2.03 Å	0.38
3	C1-P2-C3-N4 77°; P2-C3-N4-C5 -176°; C3-N4-C5-C6 -178°; N4-C5-C6-C7 -58°; C1-P2-C15-C16 -131°; C5 on C6 axial; N14 on C6 equatorial; C12 on C11 equatorial; hydrogen bond N4-H···O10 2.22 Å; hydrogen bond N8-H···N4 2.23 Å; hydrogen bond O21-H···N17 2.02 Å	0.73
4	C1-P2-C3-N4 178°; P2-C3-N4-C5 -178°; C3-N4-C5-C6 71°; N4-C5-C6-C7 34°; C1-P2-C15-C16 -54°; C5 on C6 axial; N14 on C6 equatorial; C12 on C11 equatorial; hydrogen bond O21-H···N17 2.03 Å	2.00
5	C1-P2-C3-N4 -49°; P2-C3-N4-C5 -154°; C3-N4-C5-C6 162°; N4-C5-C6-C7 67°; C1-P2-C15-C16 -19°; C5 on C6 axial; N14 on C6 equatorial; C12 on C11 equatorial; hydrogen bond O21-H···N17 2.03 Å	2.38

## C[P@](CNC[C@@]12CNCO[C@@H]1CCN2)c1cnc(C(=O)O)cn1

conformer	shape	ΔE (kcal/mol)
1	C1-P2-C3-N4 -31°; P2-C3-N4-C5 -84°; C3-N4-C5-C6 174°; N4-C5-C6-C7 67°; C1-P2-C15-C16 -22°; C5 on C6 equatorial; N14 on C6 axial; C12 on C11 equatorial; hydrogen bond O21-H···N17 2.02 Å	0.00
2	C1-P2-C3-N4 -36°; P2-C3-N4-C5 -180°; C3-N4-C5-C6 178°; N4-C5-C6-C7 -73°; C1-P2-C15-C16 -104°; C5 on C6 equatorial; N14 on C6 axial; C12 on C11 equatorial; hydrogen bond N4-H···N23 2.18 Å; hydrogen bond O21-H···N17 2.03 Å	0.54
3	C1-P2-C3-N4 -172°; P2-C3-N4-C5 -69°; C3-N4-C5-C6 160°; N4-C5-C6-C7 62°; C1-P2-C15-C16 -138°; C5 on C6 equatorial; N14 on C6 axial; C12 on C11 equatorial	1.26
4	C1-P2-C3-N4 -47°; P2-C3-N4-C5 108°; C3-N4-C5-C6 173°; N4-C5-C6-C7 62°; C1-P2-C15-C16 165°; C5 on C6 equatorial; N14 on C6 axial; C12 on C11 equatorial	3.71
5	C1-P2-C3-N4 75°; P2-C3-N4-C5 178°; C3-N4-C5-C6 171°; N4-C5-C6-C7 66°; C1-P2-C15-C16 -26°; C5 on C6 equatorial; N14 on C6 axial; C12 on C11 equatorial	4.12